**Proton affinities (computed, isolated molecules, 298.15 K, from a machine-learned potential, ±1.9 kJ/mol)**

**C=CC(CO)S(C)=O**

ion formed: atom, proton affinity (kJ/mol)
- C=CC(CO)S(C)=[OH+]: O, 905

**O=CCCCCC=O**

- O=CCCCCC=[OH+]: O, 872

**O=[N+]([O-])CN=CCF**

- O=[N+]([O-])C[NH+]=CCF: N, 856

**C=CCC(=O)CC(C)=O**

- C=CCC(=[OH+])CC(C)=O: O, 873
- C=CCC(=O)CC(C)=[OH+]: O, 873

**N#CC=CCO**

- [NH+]#CC=CCO: N, 824
- N#CC=CC[OH2+]: O, 760

**NCC1CC(=O)N(N)C1**

- NCC1CC(=[OH+])N(N)C1: O, 932
- NN1CC(C[NH3+])CC1=O: N, 921
- NCC1CC(=O)N([NH3+])C1: N, 911

**CSC1CCCC(O)C1**

- C[SH+]C1CCCC(O)C1: S, 869

**CNCC1CC1**

- C[NH2+]CC1CC1: N, 951

**CC(C)CC#CCC#N**

- CC(C)CC#CCC#[NH+]: N, 791